Bond lengths and angles, calculated (gas phase, atoms numbered as in the SMILES, hydrogens last)

CC(C)[C@H]1CCC[C@H]2CCC[C@@H]21

bond	length (Å)
C1-C2	1.526
C2-C3	1.525
C2-C4	1.537
C4-C5	1.534
C5-C6	1.530
C6-C7	1.528
C7-C8	1.516
C8-C9	1.524
C9-C10	1.547
C10-C11	1.550
C11-C12	1.527
C12-C4	1.523
C12-C8	1.527
C1-H13	1.090
C1-H14	1.091
C1-H15	1.090
C2-H16	1.095
C3-H17	1.090
C3-H18	1.090
C3-H19	1.091
C4-H20	1.099
C5-H21	1.091
C5-H22	1.094
C6-H23	1.094
C6-H24	1.091
C7-H25	1.092
C7-H26	1.095
C8-H27	1.099
C9-H28	1.089
C9-H29	1.093
C10-H30	1.089
C10-H31	1.089
C11-H32	1.090
C11-H33	1.093
C12-H34	1.099

angle	value (degrees)
C1-C2-C3	110.1
C1-C2-C4	113.6
C3-C2-C4	111.8
C2-C4-C5	114.2
C2-C4-C12	113.3
C5-C4-C12	108.2
C4-C5-C6	112.3
C5-C6-C7	112.1
C6-C7-C8	109.4
C7-C8-C9	118.3
C7-C8-C12	111.3
C9-C8-C12	102.6
C8-C9-C10	104.3
C9-C10-C11	106.0

CC(C)[C@H]1CCC[C@@H]2CCC[C@@H]21

bond	length (Å)
C1-C2	1.526
C2-C3	1.526
C2-C4	1.540
C4-C5	1.530
C5-C6	1.524
C6-C7	1.524
C7-C8	1.524
C8-C9	1.539
C9-C10	1.546
C10-C11	1.540
C11-C12	1.532
C12-C4	1.537
C12-C8	1.539
C1-H13	1.091
C1-H14	1.090
C1-H15	1.090
C2-H16	1.093
C3-H17	1.089
C3-H18	1.090
C3-H19	1.091
C4-H20	1.098
C5-H21	1.091
C5-H22	1.095
C6-H23	1.091
C6-H24	1.093
C7-H25	1.093
C7-H26	1.094
C8-H27	1.094
C9-H28	1.089
C9-H29	1.090
C10-H30	1.089
C10-H31	1.090
C11-H32	1.092
C11-H33	1.089
C12-H34	1.093

angle	value (degrees)
C1-C2-C3	109.9
C1-C2-C4	111.6
C3-C2-C4	113.8
C2-C4-C5	113.1
C2-C4-C12	112.9
C5-C4-C12	109.8
C4-C5-C6	111.2
C5-C6-C7	110.5
C6-C7-C8	112.3
C7-C8-C9	115.1
C7-C8-C12	114.7
C9-C8-C12	104.0
C8-C9-C10	105.6
C9-C10-C11	105.4